Bond dissociation enthalpies (calculated, isolated molecules, 298.15 K, machine-learned potential, ±0.02 eV)

CC(CCC1CC1)OS(C)(=O)=O:

{"bond": "C-H", "radicals_formed": "CC(CCC1[CH]C1)OS(C)(=O)=O + [H]", "bond_dissociation_enthalpy_ev": 4.719}
{"bond": "C-H", "radicals_formed": "CC(CC[C]1CC1)OS(C)(=O)=O + [H]", "bond_dissociation_enthalpy_ev": 4.585}
{"bond": "C-H", "radicals_formed": "[CH2]S(=O)(=O)OC(C)CCC1CC1 + [H]", "bond_dissociation_enthalpy_ev": 4.560}
{"bond": "C-H", "radicals_formed": "[CH2]C(CCC1CC1)OS(C)(=O)=O + [H]", "bond_dissociation_enthalpy_ev": 4.472}
{"bond": "C-H", "radicals_formed": "CC([CH]CC1CC1)OS(C)(=O)=O + [H]", "bond_dissociation_enthalpy_ev": 4.312}
{"bond": "C-H", "radicals_formed": "C[C](CCC1CC1)OS(C)(=O)=O + [H]", "bond_dissociation_enthalpy_ev": 4.304}
{"bond": "C-C", "radicals_formed": "[CH2]CC(C)OS(C)(=O)=O + [CH]1CC1", "bond_dissociation_enthalpy_ev": 4.289}
{"bond": "C-H", "radicals_formed": "CC(C[CH]C1CC1)OS(C)(=O)=O + [H]", "bond_dissociation_enthalpy_ev": 4.205}
{"bond": "C-C", "radicals_formed": "[CH3] + CS(=O)(=O)O[CH]CCC1CC1", "bond_dissociation_enthalpy_ev": 3.993}
{"bond": "C-O", "radicals_formed": "C[CH]CCC1CC1 + CS([O])(=O)=O", "bond_dissociation_enthalpy_ev": 3.937}
{"bond": "C-C", "radicals_formed": "C[CH]OS(C)(=O)=O + [CH2]CC1CC1", "bond_dissociation_enthalpy_ev": 3.922}
{"bond": "C-C", "radicals_formed": "[CH2]C(C)OS(C)(=O)=O + [CH2]C1CC1", "bond_dissociation_enthalpy_ev": 3.851}
{"bond": "O-S", "radicals_formed": "CC([O])CCC1CC1 + C[S](=O)=O", "bond_dissociation_enthalpy_ev": 3.620}
{"bond": "C-S", "radicals_formed": "CC(CCC1CC1)O[S](=O)=O + [CH3]", "bond_dissociation_enthalpy_ev": 3.372}

CC(CCC1CC1)S(C)(=O)=O:

{"bond": "C-H", "radicals_formed": "CC(CCC1[CH]C1)S(C)(=O)=O + [H]", "bond_dissociation_enthalpy_ev": 4.720}
{"bond": "C-H", "radicals_formed": "CC(CC[C]1CC1)S(C)(=O)=O + [H]", "bond_dissociation_enthalpy_ev": 4.588}
{"bond": "C-H", "radicals_formed": "[CH2]S(=O)(=O)C(C)CCC1CC1 + [H]", "bond_dissociation_enthalpy_ev": 4.518}
{"bond": "C-H", "radicals_formed": "[CH2]C(CCC1CC1)S(C)(=O)=O + [H]", "bond_dissociation_enthalpy_ev": 4.364}
{"bond": "C-C", "radicals_formed": "[CH2]CC(C)S(C)(=O)=O + [CH]1CC1", "bond_dissociation_enthalpy_ev": 4.273}
{"bond": "C-H", "radicals_formed": "CC(C[CH]C1CC1)S(C)(=O)=O + [H]", "bond_dissociation_enthalpy_ev": 4.183}
{"bond": "C-H", "radicals_formed": "CC([CH]CC1CC1)S(C)(=O)=O + [H]", "bond_dissociation_enthalpy_ev": 4.182}
{"bond": "C-H", "radicals_formed": "C[C](CCC1CC1)S(C)(=O)=O + [H]", "bond_dissociation_enthalpy_ev": 4.150}
{"bond": "C-C", "radicals_formed": "C[CH]S(C)(=O)=O + [CH2]CC1CC1", "bond_dissociation_enthalpy_ev": 3.881}
{"bond": "C-C", "radicals_formed": "[CH3] + CS(=O)(=O)[CH]CCC1CC1", "bond_dissociation_enthalpy_ev": 3.861}
{"bond": "C-C", "radicals_formed": "[CH2]C(C)S(C)(=O)=O + [CH2]C1CC1", "bond_dissociation_enthalpy_ev": 3.705}
{"bond": "C-S", "radicals_formed": "C[CH]CCC1CC1 + C[S](=O)=O", "bond_dissociation_enthalpy_ev": 3.090}
{"bond": "C-S", "radicals_formed": "CC(CCC1CC1)[S](=O)=O + [CH3]", "bond_dissociation_enthalpy_ev": 3.035}

CC(CCC1CC1)[N+](=O)[O-]:

{"bond": "C-H", "radicals_formed": "CC(CCC1[CH]C1)[N+](=O)[O-] + [H]", "bond_dissociation_enthalpy_ev": 4.709}
{"bond": "C-H", "radicals_formed": "CC(CC[C]1CC1)[N+](=O)[O-] + [H]", "bond_dissociation_enthalpy_ev": 4.602}
{"bond": "C-H", "radicals_formed": "[CH2]C(CCC1CC1)[N+](=O)[O-] + [H]", "bond_dissociation_enthalpy_ev": 4.468}
{"bond": "C-H", "radicals_formed": "CC([CH]CC1CC1)[N+](=O)[O-] + [H]", "bond_dissociation_enthalpy_ev": 4.322}
{"bond": "C-C", "radicals_formed": "[CH2]CC(C)[N+](=O)[O-] + [CH]1CC1", "bond_dissociation_enthalpy_ev": 4.307}
{"bond": "C-H", "radicals_formed": "CC(C[CH]C1CC1)[N+](=O)[O-] + [H]", "bond_dissociation_enthalpy_ev": 4.207}
{"bond": "C-H", "radicals_formed": "C[C](CCC1CC1)[N+](=O)[O-] + [H]", "bond_dissociation_enthalpy_ev": 4.067}
{"bond": "C-C", "radicals_formed": "[CH2]C(C)[N+](=O)[O-] + [CH2]C1CC1", "bond_dissociation_enthalpy_ev": 3.854}
{"bond": "C-C", "radicals_formed": "[CH3] + O=[N+]([O-])[CH]CCC1CC1", "bond_dissociation_enthalpy_ev": 3.814}
{"bond": "C-C", "radicals_formed": "C[CH][N+](=O)[O-] + [CH2]CC1CC1", "bond_dissociation_enthalpy_ev": 3.802}
{"bond": "C-N", "radicals_formed": "C[CH]CCC1CC1 + O=[N+][O-]", "bond_dissociation_enthalpy_ev": 2.763}

CC(CCC=O)C(C)(C)C:

{"bond": "C-H", "radicals_formed": "[CH2]C(C)(C)C(C)CCC=O + [H]", "bond_dissociation_enthalpy_ev": 4.416}
{"bond": "C-H", "radicals_formed": "[CH2]C(CCC=O)C(C)(C)C + [H]", "bond_dissociation_enthalpy_ev": 4.343}
{"bond": "C-H", "radicals_formed": "CC([CH]CC=O)C(C)(C)C + [H]", "bond_dissociation_enthalpy_ev": 4.246}
{"bond": "C-H", "radicals_formed": "C[C](CCC=O)C(C)(C)C + [H]", "bond_dissociation_enthalpy_ev": 4.198}
{"bond": "C-H", "radicals_formed": "CC(C[CH]C=O)C(C)(C)C + [H]", "bond_dissociation_enthalpy_ev": 3.906}
{"bond": "C-H", "radicals_formed": "CC(CC[C]=O)C(C)(C)C + [H]", "bond_dissociation_enthalpy_ev": 3.866}
{"bond": "C-C", "radicals_formed": "[CH3] + CC(C)(C)[CH]CCC=O", "bond_dissociation_enthalpy_ev": 3.738}
{"bond": "C-C", "radicals_formed": "C[CH]C(C)(C)C + [CH2]CC=O", "bond_dissociation_enthalpy_ev": 3.711}
{"bond": "C-C", "radicals_formed": "C[C](C)C(C)CCC=O + [CH3]", "bond_dissociation_enthalpy_ev": 3.669}
{"bond": "C-C", "radicals_formed": "[CH2]CC(C)C(C)(C)C + [CH]=O", "bond_dissociation_enthalpy_ev": 3.619}
{"bond": "C-C", "radicals_formed": "C[CH]CCC=O + C[C](C)C", "bond_dissociation_enthalpy_ev": 3.552}
{"bond": "C-C", "radicals_formed": "[CH2]C(C)C(C)(C)C + [CH2]C=O", "bond_dissociation_enthalpy_ev": 3.539}

CC(CCC=O)C1CC1:

{"bond": "C-H", "radicals_formed": "CC(CCC=O)C1[CH]C1 + [H]", "bond_dissociation_enthalpy_ev": 4.710}
{"bond": "C-H", "radicals_formed": "CC(CCC=O)[C]1CC1 + [H]", "bond_dissociation_enthalpy_ev": 4.608}
{"bond": "C-H", "radicals_formed": "[CH2]C(CCC=O)C1CC1 + [H]", "bond_dissociation_enthalpy_ev": 4.415}
{"bond": "C-H", "radicals_formed": "CC([CH]CC=O)C1CC1 + [H]", "bond_dissociation_enthalpy_ev": 4.307}
{"bond": "C-C", "radicals_formed": "C[CH]CCC=O + [CH]1CC1", "bond_dissociation_enthalpy_ev": 4.226}
{"bond": "C-H", "radicals_formed": "C[C](CCC=O)C1CC1 + [H]", "bond_dissociation_enthalpy_ev": 4.196}
{"bond": "C-H", "radicals_formed": "CC(C[CH]C=O)C1CC1 + [H]", "bond_dissociation_enthalpy_ev": 3.913}
{"bond": "C-H", "radicals_formed": "CC(CC[C]=O)C1CC1 + [H]", "bond_dissociation_enthalpy_ev": 3.862}
{"bond": "C-C", "radicals_formed": "[CH3] + O=CCC[CH]C1CC1", "bond_dissociation_enthalpy_ev": 3.774}
{"bond": "C-C", "radicals_formed": "C[CH]C1CC1 + [CH2]CC=O", "bond_dissociation_enthalpy_ev": 3.748}
{"bond": "C-C", "radicals_formed": "[CH2]CC(C)C1CC1 + [CH]=O", "bond_dissociation_enthalpy_ev": 3.635}
{"bond": "C-C", "radicals_formed": "[CH2]C(C)C1CC1 + [CH2]C=O", "bond_dissociation_enthalpy_ev": 3.600}

CC(CCCN)C(=O)O:

{"bond": "C-O", "radicals_formed": "CC([C]=O)CCCN + [OH]", "bond_dissociation_enthalpy_ev": 4.734}
{"bond": "O-H", "radicals_formed": "CC(CCCN)C([O])=O + [H]", "bond_dissociation_enthalpy_ev": 4.711}
{"bond": "C-H", "radicals_formed": "[CH2]C(CCCN)C(=O)O + [H]", "bond_dissociation_enthalpy_ev": 4.433}
{"bond": "N-H", "radicals_formed": "CC(CCC[NH])C(=O)O + [H]", "bond_dissociation_enthalpy_ev": 4.286}
{"bond": "C-H", "radicals_formed": "CC(C[CH]CN)C(=O)O + [H]", "bond_dissociation_enthalpy_ev": 4.282}
{"bond": "C-H", "radicals_formed": "CC([CH]CCN)C(=O)O + [H]", "bond_dissociation_enthalpy_ev": 4.213}
{"bond": "C-H", "radicals_formed": "CC(CC[CH]N)C(=O)O + [H]", "bond_dissociation_enthalpy_ev": 3.989}
{"bond": "C-C", "radicals_formed": "C[CH]CCCN + O=[C]O", "bond_dissociation_enthalpy_ev": 3.962}
{"bond": "C-C", "radicals_formed": "[CH2]C(C)C(=O)O + [CH2]CN", "bond_dissociation_enthalpy_ev": 3.895}
{"bond": "C-H", "radicals_formed": "C[C](CCCN)C(=O)O + [H]", "bond_dissociation_enthalpy_ev": 3.852}
{"bond": "C-N", "radicals_formed": "[CH2]CCC(C)C(=O)O + [NH2]", "bond_dissociation_enthalpy_ev": 3.702}
{"bond": "C-C", "radicals_formed": "[CH3] + NCCC[CH]C(=O)O", "bond_dissociation_enthalpy_ev": 3.597}
{"bond": "C-C", "radicals_formed": "[CH2]CC(C)C(=O)O + [CH2]N", "bond_dissociation_enthalpy_ev": 3.556}
{"bond": "C-C", "radicals_formed": "C[CH]C(=O)O + [CH2]CCN", "bond_dissociation_enthalpy_ev": 3.540}

CC(CCCN)C(C)(C)C:

{"bond": "C-H", "radicals_formed": "[CH2]C(C)(C)C(C)CCCN + [H]", "bond_dissociation_enthalpy_ev": 4.395}
{"bond": "C-H", "radicals_formed": "[CH2]C(CCCN)C(C)(C)C + [H]", "bond_dissociation_enthalpy_ev": 4.348}
{"bond": "N-H", "radicals_formed": "CC(CCC[NH])C(C)(C)C + [H]", "bond_dissociation_enthalpy_ev": 4.294}
{"bond": "C-H", "radicals_formed": "CC(C[CH]CN)C(C)(C)C + [H]", "bond_dissociation_enthalpy_ev": 4.266}
{"bond": "C-H", "radicals_formed": "CC([CH]CCN)C(C)(C)C + [H]", "bond_dissociation_enthalpy_ev": 4.241}
{"bond": "C-H", "radicals_formed": "C[C](CCCN)C(C)(C)C + [H]", "bond_dissociation_enthalpy_ev": 4.149}
{"bond": "C-H", "radicals_formed": "CC(CC[CH]N)C(C)(C)C + [H]", "bond_dissociation_enthalpy_ev": 3.980}
{"bond": "C-C", "radicals_formed": "[CH2]C(C)C(C)(C)C + [CH2]CN", "bond_dissociation_enthalpy_ev": 3.799}
{"bond": "C-C", "radicals_formed": "[CH3] + CC(C)(C)[CH]CCCN", "bond_dissociation_enthalpy_ev": 3.727}
{"bond": "C-N", "radicals_formed": "[CH2]CCC(C)C(C)(C)C + [NH2]", "bond_dissociation_enthalpy_ev": 3.698}
{"bond": "C-C", "radicals_formed": "C[CH]C(C)(C)C + [CH2]CCN", "bond_dissociation_enthalpy_ev": 3.688}
{"bond": "C-C", "radicals_formed": "C[C](C)C(C)CCCN + [CH3]", "bond_dissociation_enthalpy_ev": 3.664}
{"bond": "C-C", "radicals_formed": "C[CH]CCCN + C[C](C)C", "bond_dissociation_enthalpy_ev": 3.539}
{"bond": "C-C", "radicals_formed": "[CH2]CC(C)C(C)(C)C + [CH2]N", "bond_dissociation_enthalpy_ev": 3.517}

CC(CCCN)C(F)(F)F:

{"bond": "C-F", "radicals_formed": "CC(CCCN)[C](F)F + [F]", "bond_dissociation_enthalpy_ev": 5.537}
{"bond": "C-H", "radicals_formed": "[CH2]C(CCCN)C(F)(F)F + [H]", "bond_dissociation_enthalpy_ev": 4.446}
{"bond": "C-C", "radicals_formed": "C[CH]CCCN + F[C](F)F", "bond_dissociation_enthalpy_ev": 4.333}
{"bond": "N-H", "radicals_formed": "CC(CCC[NH])C(F)(F)F + [H]", "bond_dissociation_enthalpy_ev": 4.306}
{"bond": "C-H", "radicals_formed": "CC(C[CH]CN)C(F)(F)F + [H]", "bond_dissociation_enthalpy_ev": 4.282}
{"bond": "C-H", "radicals_formed": "CC([CH]CCN)C(F)(F)F + [H]", "bond_dissociation_enthalpy_ev": 4.272}
{"bond": "C-H", "radicals_formed": "C[C](CCCN)C(F)(F)F + [H]", "bond_dissociation_enthalpy_ev": 4.251}
{"bond": "C-H", "radicals_formed": "CC(CC[CH]N)C(F)(F)F + [H]", "bond_dissociation_enthalpy_ev": 3.998}
{"bond": "C-C", "radicals_formed": "[CH3] + NCCC[CH]C(F)(F)F", "bond_dissociation_enthalpy_ev": 3.917}
{"bond": "C-C", "radicals_formed": "[CH2]C(C)C(F)(F)F + [CH2]CN", "bond_dissociation_enthalpy_ev": 3.892}
{"bond": "C-C", "radicals_formed": "C[CH]C(F)(F)F + [CH2]CCN", "bond_dissociation_enthalpy_ev": 3.889}
{"bond": "C-N", "radicals_formed": "[CH2]CCC(C)C(F)(F)F + [NH2]", "bond_dissociation_enthalpy_ev": 3.693}
{"bond": "C-C", "radicals_formed": "[CH2]CC(C)C(F)(F)F + [CH2]N", "bond_dissociation_enthalpy_ev": 3.538}